Computed dissociation curves (gas phase, molecules kept rigid in the shapes that they have in contact, zero with the same shapes far apart, from a machine-learned potential, ±0.004 eV):

CS/C=N/CS and CC(C)=O, S···C:

| distance (Å) | energy (eV) |
| --- | --- |
| 3.01 | -0.206 |
| 3.21 | -0.282 |
| 3.41 | -0.300 |
| 3.61 | -0.289 |
| 3.81 | -0.264 |
| 4.11 | -0.220 |
| 4.41 | -0.177 |
| 4.91 | -0.119 |
| 5.41 | -0.080 |
| 6.41 | -0.037 |
| 7.41 | -0.018 |
| 9.41 | -0.006 |

O=C(F)CCl and CC, Cl···C:

| distance (Å) | energy (eV) |
| --- | --- |
| 3.46 | -0.034 |
| 3.66 | -0.065 |
| 3.86 | -0.071 |
| 4.06 | -0.067 |
| 4.26 | -0.058 |
| 4.56 | -0.044 |
| 4.86 | -0.032 |
| 5.36 | -0.019 |
| 5.86 | -0.011 |
| 6.86 | -0.004 |
| 7.86 | -0.002 |
| 9.86 | 0.000 |

NC=O and NC(N)=O, H···O:

| distance (Å) | energy (eV) |
| --- | --- |
| 1.42 | -0.228 |
| 1.62 | -0.615 |
| 1.82 | -0.698 |
| 2.02 | -0.654 |
| 2.22 | -0.568 |
| 2.52 | -0.433 |
| 2.82 | -0.323 |
| 3.32 | -0.201 |
| 3.82 | -0.130 |
| 4.82 | -0.063 |
| 5.82 | -0.035 |
| 7.82 | -0.015 |

N#CCP and CSC, P···S:

| distance (Å) | energy (eV) |
| --- | --- |
| 3.50 | -0.168 |
| 3.70 | -0.240 |
| 3.90 | -0.257 |
| 4.10 | -0.246 |
| 4.30 | -0.223 |
| 4.60 | -0.181 |
| 4.90 | -0.143 |
| 5.40 | -0.093 |
| 5.90 | -0.061 |
| 6.90 | -0.028 |
| 7.90 | -0.015 |
| 9.90 | -0.006 |

C#CC#[N+][O-] and C=O, H···O:

| distance (Å) | energy (eV) |
| --- | --- |
| 1.74 | -0.051 |
| 1.94 | -0.146 |
| 2.14 | -0.167 |
| 2.34 | -0.157 |
| 2.54 | -0.136 |
| 2.84 | -0.103 |
| 3.14 | -0.077 |
| 3.64 | -0.048 |
| 4.14 | -0.031 |
| 5.14 | -0.015 |
| 6.14 | -0.009 |
| 8.14 | -0.004 |

O=C(O)CNCl and C#C, H···C:

| distance (Å) | energy (eV) |
| --- | --- |
| 1.85 | -0.105 |
| 2.05 | -0.207 |
| 2.25 | -0.231 |
| 2.45 | -0.218 |
| 2.65 | -0.191 |
| 2.95 | -0.146 |
| 3.25 | -0.107 |
| 3.75 | -0.062 |
| 4.25 | -0.037 |
| 5.25 | -0.014 |
| 6.25 | -0.006 |
| 8.25 | -0.001 |